Calculated conformers (gas phase, atoms numbered as in the SMILES, hydrogens last, machine-learned potential, ±0.1 kcal/mol)

C1SC[C@H]2CC[C@@H]2CS1

conformer: shape, relative energy (kcal/mol)
1: differs in other angles, 0.00
2: differs in other angles, 3.42

C1SC[C@@H]2CC[C@@H]2CS1

1: differs in other angles, 0.00
2: differs in other angles, 1.22
3: differs in other angles, 1.41
4: differs in other angles, 1.73